# Electron affinities of radicals, computed (gas phase, 298.15 K, ±3 kJ/mol)

radical,anion,electron affinity (kJ/mol)
CNC1([C](CCc2nnco2)C(=O)O)CCCC1B(O)O,CNC1([C-](CCc2nnco2)C(=O)O)CCCC1B(O)O,218.6
CNC1(C(CCc2nnco2)C([O])=O)CCCC1B(O)O,CNC1(C(CCc2nnco2)C(=O)[O-])CCCC1B(O)O,356.2